Enthalpies of isomers, calculated (gas phase, 298.15 K):

**C5H11NO2S (±1.7 kJ/mol)**

| isomer | enthalpy above the lowest of these (kJ/mol) |
| --- | --- |
| COCC[C@@H](N=O)SC | 330 |
| C/N=C(\C[S@@](C)=O)OC | 190 |
| C[S@@](=O)[C@H](C=O)CCN | 163 |
| CCN(C=O)C[S@@](C)=O | 113 |
| CSCN(C=O)CCO | 69 |
| O=CN(CS)CCCO | 59 |
| CN(C)C[C@@H](S)C(=O)O | 46 |
| CC(=O)OC[C@@H](S)CN | 28 |
| CS[C@@H](CN)CC(=O)O | 8 |
| CSC[C@@H](CO)C(N)=O | 6 |
| CC(=O)NC[C@@H](S)CO | 2 |
| NC[C@@H](CS)CC(=O)O | 0 |

**C14H14ClF2NS (±1.2 kJ/mol)**

| isomer | enthalpy above the lowest of these (kJ/mol) |
| --- | --- |
| C#C[C@@]1(Cl)CC[C@@]2(/C=C\C(F)F)CSC[C@H](C#N)[C@H]21 | 19 |
| C#C[C@@]1(Cl)CC[C@@]2(/C=C\C(F)F)CSC[C@@H](C#N)[C@@H]21 | 19 |
| C#C[C@@]1(Cl)CC[C@@]2(/C=C/C(F)F)CSC[C@H](C#N)[C@@H]21 | 10 |
| C#C[C@@]1(Cl)CC[C@@]2(/C=C/C(F)F)CSC[C@H](C#N)[C@H]21 | 0 |

**C4H4N2O (±1.4 kJ/mol)**

| isomer | enthalpy above the lowest of these (kJ/mol) |
| --- | --- |
| C1Cc2nonc21 | 97 |
| c1onc2c1NC2 | 79 |
| c1nc2c(o1)NC2 | 0 |

**C10H11N5O2S2 (±1.2 kJ/mol)**

| isomer | enthalpy above the lowest of these (kJ/mol) |
| --- | --- |
| N[C@@H]1CN[C@@H](S(=O)(=O)c2ccc3nncnc3c2)S1 | 5 |
| N[C@@H]1CN[C@H](S(=O)(=O)c2ccc3nncnc3c2)S1 | 0 |

**C13H16ClN7O3 (±4 kJ/mol)**

| isomer | enthalpy above the lowest of these (kJ/mol) |
| --- | --- |
| CC(=O)Nc1onc(Cl)c1C(=O)[C@@H]1CCC[C@@H]1NCc1nn[nH]n1 | 83 |
| C=C(CN)n1nnc([C@@](N)(Nc2ccc(Cl)cc2C(=O)O)OC)n1 | 0 |

**C8H12O3S2 (±1 kJ/mol)**

| isomer | enthalpy above the lowest of these (kJ/mol) |
| --- | --- |
| CO[C@@](O)(Cc1cccs1)[S@](C)=O | 1 |
| CO[C@@](O)(Cc1cccs1)[S@@](C)=O | 0 |

**C9H13O3PS (±3 kJ/mol)**

| isomer | enthalpy above the lowest of these (kJ/mol) |
| --- | --- |
| COS(=O)(=O)c1cccc(P(C)C)c1 | 151 |
| CP(C)(=O)c1cccc(S(C)(=O)=O)c1 | 0 |

**C4H7NO3S (±0.8 kJ/mol)**

| isomer | enthalpy above the lowest of these (kJ/mol) |
| --- | --- |
| CC(=O)O/N=C/[S@@](C)=O | 2 |
| CC(=O)O/N=C\[S@@](C)=O | 0 |